## Bonds broken and formed, calculated (gas phase, 298.15 K, bond dissociation enthalpies in kJ/mol, from a machine-learned potential, ±2 kJ/mol)

CN(C)C(=O)CCCO + hydrogen bromide, Br -> CN(C)C(=O)CBr + ethanol, CCO: ΔH 37.3 kJ/mol
  broken: C-C in CN(C)C(=O)CCCO 373.0, Br-H in hydrogen bromide, Br 364.7
  formed: C-Br in CN(C)C(=O)CBr 274.1, C-H in ethanol, CCO 426.3